Bond dissociation enthalpies, computed (isolated molecules, 298.15 K, from a machine-learned potential, ±0.6 kcal/mol)

**NC(=O)Cc1ccc(C(F)(F)F)cc1**

bond: radicals formed | bond dissociation enthalpy (kcal/mol)
- C-C: N[C]=O + [CH2]c1ccc(C(F)(F)F)cc1 | 75.0
- C-H: NC(=O)[CH]c1ccc(C(F)(F)F)cc1 + [H] (hydrogen atom) | 86.1
- C-N: [NH2] (amino radical) + O=[C]Cc1ccc(C(F)(F)F)cc1 | 99.5
- C-C: [CH2]C(N)=O + FC(F)(F)c1cc[c]cc1 | 100.0
- C-C: NC(=O)Cc1cc[c]cc1 + F[C](F)F | 110.4
- N-H: [NH]C(=O)Cc1ccc(C(F)(F)F)cc1 + [H] (hydrogen atom) | 112.7
- C-H: NC(=O)Cc1[c]cc(C(F)(F)F)cc1 + [H] (hydrogen atom) | 113.5
- C-H: NC(=O)Cc1c[c]c(C(F)(F)F)cc1 + [H] (hydrogen atom) | 114.2
- C-F: NC(=O)Cc1ccc([C](F)F)cc1 + [F] (fluorine atom) | 119.0

**NC(=O)Cc1ccc(Cl)cc1**

- C-C: N[C]=O + [CH2]c1ccc(Cl)cc1 | 75.0
- C-H: NC(=O)[CH]c1ccc(Cl)cc1 + [H] (hydrogen atom) | 85.5
- C-Cl: NC(=O)Cc1cc[c]cc1 + [Cl] (chlorine atom) | 96.9
- C-N: [NH2] (amino radical) + O=[C]Cc1ccc(Cl)cc1 | 99.6
- C-C: [CH2]C(N)=O + Clc1cc[c]cc1 | 100.4
- N-H: [NH]C(=O)Cc1ccc(Cl)cc1 + [H] (hydrogen atom) | 112.7
- C-H: NC(=O)Cc1[c]cc(Cl)cc1 + [H] (hydrogen atom) | 113.0
- C-H: NC(=O)Cc1c[c]c(Cl)cc1 + [H] (hydrogen atom) | 114.5